**Computed conformers (gas phase, atoms numbered as in the SMILES, hydrogens last, ±0.004 eV)**

CN(C)[C@H]1C[C@H](CO)[C@@]23CCNC[C@@]2([N+](=O)[O-])CC[C@@H]3N1:

conformer,shape,ΔE (eV)
1,C1-N2-C4-C5 67°; C5-C6-C7-O8 164°; C6-C7-O8-H34 78°; C13-C14-N15-O16 -145°; hydrogen bond O8-H···N12 1.82 Å,0.000
2,C1-N2-C4-C5 170°; C5-C6-C7-O8 163°; C6-C7-O8-H34 78°; C13-C14-N15-O16 39°; hydrogen bond O8-H···N12 1.81 Å,0.091
3,C1-N2-C4-C5 161°; C5-C6-C7-O8 52°; C6-C7-O8-H34 70°; C13-C14-N15-O16 41°,0.156
4,C1-N2-C4-C5 67°; C5-C6-C7-O8 -66°; C6-C7-O8-H34 -83°; C13-C14-N15-O16 41°; hydrogen bond O8-H···N12 1.97 Å,0.178
5,C1-N2-C4-C5 59°; C5-C6-C7-O8 55°; C6-C7-O8-H34 176°; C13-C14-N15-O16 -144°,0.188

CC(C)(C)[C@H]1CCC(=O)[C@@H](N)C1:

conformer,shape,ΔE (eV)
1,C1-C2-C5-C6 176°; C8-C10-N11-H28 -52°,0.000
2,C1-C2-C5-C6 -54°; C8-C10-N11-H28 -152°,0.142
3,C1-C2-C5-C6 67°; C8-C10-N11-H28 -42°,0.149

C#CCC(=O)CCC(C)=O:

conformer,shape,ΔE (eV)
1,C2-C3-C4-O5 -136°; C3-C4-C6-C7 152°; C4-C6-C7-C8 -64°; C6-C7-C8-C9 174°,0.000
2,C2-C3-C4-O5 -9°; C3-C4-C6-C7 147°; C4-C6-C7-C8 -64°; C6-C7-C8-C9 173°,0.052
3,C2-C3-C4-O5 -140°; C3-C4-C6-C7 176°; C4-C6-C7-C8 -176°; C6-C7-C8-C9 -171°,0.083

C=CC[C@H]1COC(=O)[C@H]1C(F)F:

conformer,shape,ΔE (eV)
1,C1-C2-C3-C4 -118°; C2-C3-C4-C5 67°; C7-C9-C10-F11 60°,0.000
2,C1-C2-C3-C4 113°; C2-C3-C4-C5 61°; C7-C9-C10-F11 67°,0.013
3,C1-C2-C3-C4 7°; C2-C3-C4-C5 70°; C7-C9-C10-F11 178°,0.042
4,C1-C2-C3-C4 -124°; C2-C3-C4-C5 -56°; C7-C9-C10-F11 -76°,0.043
5,C1-C2-C3-C4 113°; C2-C3-C4-C5 -48°; C7-C9-C10-F11 -178°,0.046

FC(F)(F)Oc1cc(-c2ccc(Cl)cc2)n[nH]1:

conformer,shape,ΔE (eV)
1,F1-C2-O5-C6 -60°; C2-O5-C6-C7 -1°; C7-C8-C9-C10 0°,0.000
2,F1-C2-O5-C6 -60°; C2-O5-C6-C7 179°; C7-C8-C9-C10 1°,0.083

CCBC[SiH3]:

conformer,shape,ΔE (eV)
1,C1-C2-B3-C4 -152°; C2-B3-C4-Si5 93°,0.000
2,C1-C2-B3-C4 -161°; C2-B3-C4-Si5 -91°,0.014
3,C1-C2-B3-C4 -132°; C2-B3-C4-Si5 -86°,0.024